## Conformers (computed, gas phase, atoms numbered as in the SMILES, hydrogens last, machine-learned potential, ±0.004 eV)

### CO[C@H]1CCN[C@@H](S)[C@]1(F)B(O)O

conformer: shape, ΔE (eV)
- 1: C1-O2-C3-C4 74°; N6-C7-S8-H24 61°; C7-C9-B11-O12 -58°; C9-B11-O12-H25 180°; C9-B11-O13-H26 1°; O2 on C3 equatorial; S8 on C7 equatorial; F10 on C9 axial; B11 on C9 equatorial, 0.000
- 2: C1-O2-C3-C4 73°; N6-C7-S8-H24 162°; C7-C9-B11-O12 -60°; C9-B11-O12-H25 180°; C9-B11-O13-H26 4°; O2 on C3 equatorial; S8 on C7 equatorial; F10 on C9 axial; B11 on C9 equatorial, 0.078
- 3: C1-O2-C3-C4 -45°; N6-C7-S8-H24 76°; C7-C9-B11-O12 -59°; C9-B11-O12-H25 -180°; C9-B11-O13-H26 -2°; O2 on C3 equatorial; S8 on C7 equatorial; F10 on C9 axial; B11 on C9 equatorial, 0.092
- 4: C1-O2-C3-C4 73°; N6-C7-S8-H24 82°; C7-C9-B11-O12 122°; C9-B11-O12-H25 2°; C9-B11-O13-H26 4°; O2 on C3 equatorial; S8 on C7 equatorial; F10 on C9 axial; B11 on C9 equatorial, 0.195
- 5: C1-O2-C3-C4 73°; N6-C7-S8-H24 -67°; C7-C9-B11-O12 -64°; C9-B11-O12-H25 178°; C9-B11-O13-H26 -178°; O2 on C3 equatorial; S8 on C7 equatorial; F10 on C9 axial; B11 on C9 equatorial, 0.280

### CCC(=O)/C=C\CO

- 1: C1-C2-C3-O4 -2°; C2-C3-C5-C6 -164°; C5-C6-C7-O8 -68°; C6-C7-O8-H18 71°; hydrogen bond O8-H···O4 1.95 Å, 0.000
- 2: C1-C2-C3-O4 -113°; C2-C3-C5-C6 -161°; C5-C6-C7-O8 -70°; C6-C7-O8-H18 71°; hydrogen bond O8-H···O4 1.96 Å, 0.044
- 3: C1-C2-C3-O4 0°; C2-C3-C5-C6 -178°; C5-C6-C7-O8 178°; C6-C7-O8-H18 -179°, 0.049

### c1n[nH]c(CCCN2CC[C@H]3CCCC[C@H]3C2)n1

- 1: N3-C4-C5-C6 -34°; C4-C5-C6-C7 77°; C5-C6-C7-N8 -82°; C6-C7-N8-C9 -75°; hydrogen bond N3-H···N8 1.84 Å, 0.000
- 2: N3-C4-C5-C6 81°; C4-C5-C6-C7 -51°; C5-C6-C7-N8 -47°; C6-C7-N8-C9 -66°; hydrogen bond N3-H···N8 2.26 Å, 0.003
- 3: N3-C4-C5-C6 -52°; C4-C5-C6-C7 82°; C5-C6-C7-N8 -71°; C6-C7-N8-C9 170°; hydrogen bond N3-H···N8 1.92 Å, 0.021
- 4: N3-C4-C5-C6 79°; C4-C5-C6-C7 -51°; C5-C6-C7-N8 -46°; C6-C7-N8-C9 174°; hydrogen bond N3-H···N8 2.23 Å, 0.038
- 5: N3-C4-C5-C6 -53°; C4-C5-C6-C7 82°; C5-C6-C7-N8 -70°; C6-C7-N8-C9 170°; hydrogen bond N3-H···N8 1.92 Å, 0.157

### COC(C[SiH3])(OC)P(C)C

- 1: C1-O2-C3-C4 -55°; O2-C3-C4-Si5 -172°; O2-C3-O6-C7 64°; O2-C3-P8-C9 -32°, 0.000
- 2: C1-O2-C3-C4 174°; O2-C3-C4-Si5 22°; O2-C3-O6-C7 -60°; O2-C3-P8-C9 -89°, 0.016
- 3: C1-O2-C3-C4 -60°; O2-C3-C4-Si5 139°; O2-C3-O6-C7 55°; O2-C3-P8-C9 166°, 0.042
- 4: C1-O2-C3-C4 -55°; O2-C3-C4-Si5 -50°; O2-C3-O6-C7 50°; O2-C3-P8-C9 159°, 0.081
- 5: C1-O2-C3-C4 -174°; O2-C3-C4-Si5 21°; O2-C3-O6-C7 -61°; O2-C3-P8-C9 33°, 0.089

### CS(=O)(=O)[C@]1(C(=O)O)CN[C@H](NN)[C@H]([C@H](O)CS(N)(=O)=O)CO1

- 1: C1-S2-C5-C6 -73°; S2-C5-C6-O7 94°; C5-C6-O8-H27 175°; N10-C11-N12-N13 55°; C11-N12-N13-H33 86°; hydrogen bond N19-H···O7 2.05 Å, 0.000
- 2: C1-S2-C5-C6 -52°; S2-C5-C6-O7 -70°; C5-C6-O8-H27 4°; N10-C11-N12-N13 49°; C11-N12-N13-H33 91°; hydrogen bond O8-H···O23 1.85 Å; hydrogen bond N13-H···N10 2.28 Å; hydrogen bond O16-H···O21 1.94 Å, 0.104
- 3: C1-S2-C5-C6 -54°; S2-C5-C6-O7 -72°; C5-C6-O8-H27 5°; N10-C11-N12-N13 56°; C11-N12-N13-H33 87°; hydrogen bond O8-H···O23 1.86 Å; hydrogen bond N19-H···O16 2.19 Å, 0.125
- 4: C1-S2-C5-C6 -75°; S2-C5-C6-O7 82°; C5-C6-O8-H27 -171°; N10-C11-N12-N13 163°; C11-N12-N13-H33 -83°; hydrogen bond N19-H···O7 2.13 Å, 0.137
- 5: C1-S2-C5-C6 -153°; S2-C5-C6-O7 121°; C5-C6-O8-H27 175°; N10-C11-N12-N13 56°; C11-N12-N13-H33 86°; hydrogen bond N19-H···O16 2.16 Å, 0.167

### CS(=O)(=O)[C@]1(C(=O)O)CN[C@H](NN)[C@H]([C@@H](O)CS(N)(=O)=O)CO1

- 1: C1-S2-C5-C6 -66°; S2-C5-C6-O7 89°; C5-C6-O8-H27 177°; N10-C11-N12-N13 59°; C11-N12-N13-H33 -99°; hydrogen bond N12-H···O23 2.09 Å; hydrogen bond N13-H···O3 2.28 Å, 0.000
- 2: C1-S2-C5-C6 89°; S2-C5-C6-O7 115°; C5-C6-O8-H27 178°; N10-C11-N12-N13 62°; C11-N12-N13-H33 -86°; hydrogen bond N12-H···O4 2.20 Å; hydrogen bond N12-H···O23 2.17 Å, 0.114
- 3: C1-S2-C5-C6 -49°; S2-C5-C6-O7 -43°; C5-C6-O8-H27 -6°; N10-C11-N12-N13 54°; C11-N12-N13-H33 88°; hydrogen bond O8-H···O20 2.15 Å; hydrogen bond O8-H···O23 1.97 Å, 0.177
- 4: C1-S2-C5-C6 -37°; S2-C5-C6-O7 112°; C5-C6-O8-H27 -179°; N10-C11-N12-N13 59°; C11-N12-N13-H33 -147°; hydrogen bond N12-H···O16 2.18 Å; hydrogen bond O16-H···O21 1.99 Å, 0.285
- 5: C1-S2-C5-C6 66°; S2-C5-C6-O7 -66°; C5-C6-O8-H27 -6°; N10-C11-N12-N13 -68°; C11-N12-N13-H33 -102°; hydrogen bond O8-H···O23 1.82 Å; hydrogen bond N10-H···O3 2.29 Å; hydrogen bond O16-H···O20 2.00 Å, 0.310